# Conformers, computed (isolated molecules, atoms numbered as in the SMILES, hydrogens last, from a machine-learned potential, ±0.1 kcal/mol)

## CN1CCC[C@@H](Cl)[C@H](C#N)C[C@@H]1F

conformer,shape,relative energy (kcal/mol)
1,differs in other angles,0.00
2,differs in other angles,1.02
3,differs in other angles,6.44
4,differs in other angles,8.15
5,differs in other angles,8.36

## CN1CCC[C@@H](Cl)[C@H](C#N)C[C@H]1F

conformer,shape,relative energy (kcal/mol)
1,differs in other angles,0.00
2,differs in other angles,3.44
3,differs in other angles,3.54
4,differs in other angles,5.82
5,differs in other angles,5.94

## CN1CCC[C@@H]([N+](=O)[O-])[C@@]1(C)/C=N/O

conformer,shape,relative energy (kcal/mol)
1,C5-C6-N7-O8 -125°; C6-C10-C12-N13 -140°; C12-N13-O14-H29 -178°; C1 on N2 equatorial; N7 on C6 equatorial; C11 on C10 equatorial; C12 on C10 axial,0.00
2,C5-C6-N7-O8 -132°; C6-C10-C12-N13 118°; C12-N13-O14-H29 180°; C1 on N2 equatorial; N7 on C6 equatorial; C11 on C10 equatorial; C12 on C10 axial,1.31
3,C5-C6-N7-O8 100°; C6-C10-C12-N13 67°; C12-N13-O14-H29 178°; C1 on N2 equatorial; N7 on C6 equatorial; C11 on C10 equatorial; C12 on C10 axial,2.29
4,C5-C6-N7-O8 79°; C6-C10-C12-N13 -99°; C12-N13-O14-H29 -179°; C1 on N2 equatorial; N7 on C6 axial; C11 on C10 axial; C12 on C10 equatorial,2.74

## CN1CCC[C@@H]([N+](=O)[O-])[C@@]1(C)/C=N\O

conformer,shape,relative energy (kcal/mol)
1,C5-C6-N7-O8 -142°; C6-C10-C12-N13 160°; C12-N13-O14-H29 -12°; C1 on N2 axial; N7 on C6 equatorial; C11 on C10 equatorial; C12 on C10 axial; hydrogen bond O14-H···N2 1.79 Å,0.00
2,C5-C6-N7-O8 112°; C6-C10-C12-N13 -63°; C12-N13-O14-H29 178°; C1 on N2 equatorial; N7 on C6 axial; C11 on C10 axial; C12 on C10 equatorial,1.85
3,C5-C6-N7-O8 -112°; C6-C10-C12-N13 97°; C12-N13-O14-H29 -2°; C1 on N2 equatorial; N7 on C6 axial; C11 on C10 axial; C12 on C10 equatorial; hydrogen bond O14-H···N2 1.86 Å,3.33
4,C5-C6-N7-O8 18°; C6-C10-C12-N13 -68°; C12-N13-O14-H29 174°; C1 on N2 axial; N7 on C6 equatorial; C11 on C10 equatorial; C12 on C10 axial,3.81

## CN1CCC[C@@H]([N+](=O)[O-])[C@]1(C)/C=N/O

conformer,shape,relative energy (kcal/mol)
1,C5-C6-N7-O8 -142°; C6-C10-C12-N13 14°; C12-N13-O14-H29 -180°; C1 on N2 equatorial; N7 on C6 axial; C11 on C10 equatorial; C12 on C10 axial,0.00
2,C5-C6-N7-O8 80°; C6-C10-C12-N13 5°; C12-N13-O14-H29 -178°; C1 on N2 axial; N7 on C6 equatorial; C11 on C10 axial; C12 on C10 equatorial,1.44

## CN1CCC[C@@H]1S(=O)(=O)c1nnsn1

conformer,shape,relative energy (kcal/mol)
1,C5-C6-S7-O8 45°; C6-S7-C10-N11 -100°,0.00
2,C5-C6-S7-O8 -58°; C6-S7-C10-N11 -45°,0.73
3,C5-C6-S7-O8 -76°; C6-S7-C10-N11 -46°,1.09
4,C5-C6-S7-O8 -58°; C6-S7-C10-N11 43°,1.93
5,C5-C6-S7-O8 49°; C6-S7-C10-N11 71°,2.36